**Computed enthalpies of isomers (gas phase, 298.15 K)**

C13H23NO (±0.2 kcal/mol):

isomer: ΔH relative to the lowest isomer listed (kcal/mol)
C1CC[C@@]23CCOCN[C@@H]2CCC[C@@H]3C1: 0.0
C1CC[C@@]23CCOCN[C@H]2CCC[C@H]3C1: 0.4
C1CC[C@@]23CCOCN[C@@H]2CCC[C@H]3C1: 3.9
C1CC[C@@]23CCOCN[C@H]2CCC[C@@H]3C1: 7.7

C5H10OS2 (±0.18 kcal/mol):

CS/C=C\C[S@@](C)=O: 0.0
CS/C=C/C[S@@](C)=O: 1.4

C10H21NO3 (±0.2 kcal/mol):

CO[C@@]1(O[C@@H](C)CCO)C[C@@H]1N(C)C: 0.0
CO[C@@]1(O[C@@H](C)CCO)C[C@H]1N(C)C: 1.0
CO[C@@]1(O[C@H](C)CCO)C[C@@H]1N(C)C: 2.5
CO[C@@]1(O[C@H](C)CCO)C[C@H]1N(C)C: 4.0

C7H9NO3 (±0.2 kcal/mol):

C=C[C@@H]1C(=O)NC(=O)[C@H]1OC: 0.0
C=C[C@@H]1C(=O)NC(=O)[C@@H]1OC: 1.5

C9H11FO2 (±0.5 kcal/mol):

Cc1ccc(C(O)(O)CF)cc1: 0.0
OC(O)(CCF)c1ccccc1: 0.3
O[C@@H](CCF)Oc1ccccc1: 10.6
COc1ccc([C@@H](O)CF)cc1: 18.8
CC(=O)O[C@H]1C=C[C@H](CF)C=C1: 19.8
COC(=O)[C@H]1C=C[C@@H](CF)C=C1: 24.5

C17H22N2O3 (±0.3 kcal/mol):

CC(C)(C)[C@@]1(NO)O[C@H](C#N)OC[C@@H]1/C=C/c1ccccc1: 0.0
CC(C)(C)[C@@]1(NO)O[C@@H](C#N)OC[C@@H]1/C=C/c1ccccc1: 1.4
CC(C)(C)[C@@]1(NO)O[C@@H](C#N)OC[C@@H]1/C=C\c1ccccc1: 2.5
CC(C)(C)[C@@]1(NO)O[C@@H](C#N)OC[C@H]1/C=C\c1ccccc1: 7.3

C12H15NO3S (±0.3 kcal/mol):

CO[C@@H]1C[C@@]1(NC(C)=O)C(=O)c1cc(C)cs1: 0.0
CO[C@@H]1C[C@]1(NC(C)=O)C(=O)c1cc(C)cs1: 2.4

C12H13NO2 (±0.2 kcal/mol):

CC(=O)[C@@H]1NC(=O)[C@H]1Cc1ccccc1: 0.0
CC(=O)[C@@H]1NC(=O)[C@@H]1Cc1ccccc1: 1.0